Electron affinities of radicals, computed (isolated molecules, 298.15 K, ±2 kJ/mol):

{"radical": "O=C1C[C](c2ccc(F)cc2)C(=O)O1", "anion": "O=C1C[C-](c2ccc(F)cc2)C(=O)O1", "electron_affinity_kj_per_mol": 264}
{"radical": "O=C1[CH]C(c2ccc(F)cc2)C(=O)O1", "anion": "O=C1[CH-]C(c2ccc(F)cc2)C(=O)O1", "electron_affinity_kj_per_mol": 276}